**Conformers of CC(C)[C@H]1[C@H](C=O)N[C@@H](P(C)C)N1C#N (computed, isolated molecules, atoms numbered as in the SMILES, hydrogens last, ±0.1 kcal/mol)**

conformer: shape | energy above the lowest (kcal/mol)
- 1: C1-C2-C4-C5 62°; C4-C5-C6-O7 -106°; N8-C9-P10-C11 -177° | 0.00
- 2: C1-C2-C4-C5 -53°; C4-C5-C6-O7 25°; N8-C9-P10-C11 -77° | 0.22
- 3: C1-C2-C4-C5 168°; C4-C5-C6-O7 -106°; N8-C9-P10-C11 -179° | 1.03
- 4: C1-C2-C4-C5 69°; C4-C5-C6-O7 -123°; N8-C9-P10-C11 71° | 1.56
- 5: C1-C2-C4-C5 -175°; C4-C5-C6-O7 108°; N8-C9-P10-C11 -177° | 1.78